Electron affinities of radicals (computed, gas phase, 298.15 K, ±0.5 kcal/mol)

radical: anion; electron affinity (kcal/mol)
[CH2]C(=O)CC1C=CCC=C1: [CH2-]C(=O)CC1C=CCC=C1; 46.2
CC(=O)[CH]C1C=CCC=C1: CC(=O)[CH-]C1C=CCC=C1; 44.4
C=CC(CC[O])CC(C=C)c1ccc(OC)cc1: C=CC(CC[O-])CC(C=C)c1ccc(OC)cc1; 52.9
BrC1=NN=C[N]1: Brc1nnc[n-]1; 85.7
CC#C[CH]C(=O)CCO: CC#C[CH-]C(=O)CCO; 52.5
CC#CCC(=O)[CH]CO: CC#CCC(=O)[CH-]CO; 53.4
CC#CCC(=O)CC[O]: CC#CCC(=O)CC[O-]; 56.5